Vibrations (computed, gas phase, harmonic):

C=C/C=C\C=C/c1ccc(OC)cc1, C13H14O:

Harmonic vibrations (cm^-1): 32, 40, 72, 113, 120, 133, 176, 198, 256, 281, 317, 338, 352, 410, 425, 487, 519, 540, 588, 642, 666, 715, 728, 778, 787, 825, 835, 839, 860, 922, 927, 962, 974, 983, 1001, 1028, 1030, 1045, 1082, 1129, 1173, 1183, 1196, 1213, 1215, 1249, 1279, 1292, 1324, 1336, 1348, 1386, 1433, 1445, 1480, 1491, 1507, 1517, 1551, 1605, 1621, 1660, 1664, 1677, 3022, 3091, 3146, 3148, 3152, 3158, 3172, 3176, 3178, 3186, 3194, 3206, 3221, 3245
Zero-point energy: 146.2 kcal/mol
Entropy at 298.15 K (vibrations below 60 cm^-1 counted as 60): 484.6 J/(mol K)
Rotational constants (GHz): 1.873, 0.248, 0.223

C=C/C=C\C=C\c1ccc(OC)cc1, C13H14O:

Harmonic vibrations (cm^-1): 20, 56, 65, 99, 107, 159, 161, 192, 247, 264, 278, 343, 344, 413, 439, 440, 475, 530, 580, 647, 662, 668, 731, 783, 808, 822, 840, 866, 876, 920, 929, 946, 961, 975, 1000, 1022, 1028, 1077, 1082, 1130, 1183, 1190, 1196, 1214, 1237, 1266, 1279, 1301, 1320, 1338, 1349, 1353, 1404, 1453, 1479, 1482, 1507, 1517, 1552, 1610, 1626, 1658, 1672, 1675, 3023, 3091, 3136, 3146, 3148, 3159, 3166, 3169, 3175, 3182, 3191, 3207, 3221, 3244
Zero-point energy: 146.0 kcal/mol
Entropy at 298.15 K (vibrations below 60 cm^-1 counted as 60): 489.4 J/(mol K)
Rotational constants (GHz): 2.571, 0.213, 0.197

COC(=O)[C@H]1COCN[C@H]1C(C)(C)CS(N)(=O)=O, C10H20N2O5S:

Harmonic vibrations (cm^-1): 41, 48, 59, 75, 88, 124, 143, 155, 162, 190, 194, 221, 237, 255, 264, 281, 297, 308, 318, 324, 342, 378, 388, 406, 417, 471, 493, 508, 544, 582, 591, 625, 643, 756, 776, 809, 832, 834, 862, 878, 904, 927, 933, 957, 973, 977, 1019, 1034, 1042, 1076, 1095, 1109, 1120, 1134, 1163, 1184, 1188, 1194, 1209, 1219, 1256, 1276, 1285, 1305, 1308, 1330, 1334, 1354, 1383, 1392, 1401, 1404, 1414, 1423, 1430, 1461, 1478, 1489, 1495, 1496, 1502, 1505, 1507, 1513, 1524, 1530, 1594, 1773, 2989, 3006, 3040, 3042, 3060, 3060, 3064, 3097, 3107, 3110, 3116, 3117, 3130, 3134, 3136, 3146, 3180, 3519, 3534, 3647
Zero-point energy: 201.2 kcal/mol
Entropy at 298.15 K (vibrations below 60 cm^-1 counted as 60): 583.2 J/(mol K)
Rotational constants (GHz): 0.606, 0.275, 0.256

OC[C@H]1C[C@H](Cc2ccccc2)CO1, C12H16O2:

Harmonic vibrations (cm^-1): 25, 29, 52, 83, 122, 191, 197, 237, 268, 345, 367, 403, 410, 443, 481, 567, 608, 629, 644, 711, 717, 767, 808, 838, 858, 865, 904, 926, 929, 942, 987, 1005, 1011, 1019, 1047, 1050, 1073, 1090, 1108, 1117, 1128, 1154, 1171, 1179, 1199, 1212, 1234, 1238, 1282, 1287, 1322, 1329, 1335, 1354, 1364, 1369, 1374, 1408, 1410, 1434, 1487, 1491, 1495, 1506, 1521, 1533, 1632, 1654, 2977, 3012, 3029, 3030, 3048, 3057, 3079, 3104, 3118, 3120, 3168, 3169, 3186, 3195, 3208, 3811
Zero-point energy: 163.4 kcal/mol
Entropy at 298.15 K (vibrations below 60 cm^-1 counted as 60): 471.1 J/(mol K)
Rotational constants (GHz): 1.738, 0.313, 0.304

OC[C@H]1C[C@@H](Cc2ccccc2)CO1, C12H16O2:

Harmonic vibrations (cm^-1): 35, 42, 76, 86, 123, 178, 234, 257, 310, 338, 343, 378, 413, 438, 504, 586, 628, 631, 666, 713, 732, 757, 818, 843, 857, 864, 901, 920, 938, 942, 991, 1000, 1006, 1016, 1019, 1051, 1057, 1074, 1097, 1106, 1144, 1148, 1171, 1179, 1200, 1217, 1234, 1244, 1263, 1282, 1319, 1334, 1335, 1350, 1363, 1371, 1388, 1393, 1410, 1435, 1486, 1490, 1501, 1507, 1519, 1534, 1632, 1654, 2996, 2999, 3031, 3035, 3064, 3078, 3094, 3106, 3106, 3126, 3163, 3169, 3184, 3193, 3206, 3809
Zero-point energy: 163.6 kcal/mol
Entropy at 298.15 K (vibrations below 60 cm^-1 counted as 60): 466.1 J/(mol K)
Rotational constants (GHz): 1.370, 0.414, 0.352

O=C(O)C/C=N/OC(=O)CCl, C5H6ClNO4:

Harmonic vibrations (cm^-1): 19, 34, 44, 50, 91, 106, 179, 241, 256, 330, 364, 450, 520, 559, 578, 640, 658, 713, 819, 879, 908, 943, 950, 966, 1002, 1123, 1152, 1169, 1204, 1232, 1298, 1334, 1356, 1426, 1454, 1464, 1701, 1820, 1871, 3056, 3096, 3125, 3154, 3154, 3768
Zero-point energy: 73.3 kcal/mol
Entropy at 298.15 K (vibrations below 60 cm^-1 counted as 60): 462.8 J/(mol K)
Rotational constants (GHz): 4.257, 0.261, 0.253